Computed bond lengths and angles (isolated molecules, atoms numbered as in the SMILES, hydrogens last)

NS(=O)(=O)CC(=O)Nc1nnoc1CO[C@@H]1SCC[C@H]2CCC[C@@H]21:

bond: length (Å)
N1-S2: 1.623
S2=O3: 1.424
S2=O4: 1.425
S2-C5: 1.792
C5-C6: 1.513
C6=O7: 1.218
C6-N8: 1.358
N8-C9: 1.392
C9:N10: 1.370
N10:N11: 1.260
N11:O12: 1.413
O12:C13: 1.339
C13-C14: 1.493
C14-O15: 1.412
O15-C16: 1.419
C16-S17: 1.821
S17-C18: 1.815
C18-C19: 1.524
C19-C20: 1.518
C20-C21: 1.527
C21-C22: 1.547
C22-C23: 1.547
C23-C24: 1.528
C13:C9: 1.360
C24-C16: 1.514
C24-C20: 1.527
N1-H25: 1.014
N1-H26: 1.010
C5-H27: 1.089
C5-H28: 1.088
N8-H29: 1.005
C14-H30: 1.086
C14-H31: 1.092
C16-H32: 1.096
C18-H33: 1.090
C18-H34: 1.089
C19-H35: 1.093
C19-H36: 1.094
C20-H37: 1.095
C21-H38: 1.093
C21-H39: 1.089
C22-H40: 1.087
C22-H41: 1.089
C23-H42: 1.089
C23-H43: 1.091
C24-H44: 1.095

angle: value (degrees)
N1-S2-O3: 107.2
N1-S2-O4: 107.8
N1-S2-C5: 106.6
O3-S2-O4: 122.0
O3-S2-C5: 106.7
O4-S2-C5: 105.7
S2-C5-C6: 110.9
C5-C6-O7: 121.7
C5-C6-N8: 115.2
O7-C6-N8: 123.1
C6-N8-C9: 123.6
N8-C9-N10: 119.9
N8-C9-C13: 132.2
N10-C9-C13: 107.8

O=[N+]([O-])[SiH2]OCCl:

bond: length (Å)
O1=N2: 1.231
N2-O3: 1.230
N2-Si4: 1.842
Si4-O5: 1.619
O5-C6: 1.393
C6-Cl7: 1.787
Si4-H8: 1.460
Si4-H9: 1.458
C6-H10: 1.084
C6-H11: 1.083

angle: value (degrees)
O1-N2-O3: 124.7
O1-N2-Si4: 114.4
O3-N2-Si4: 120.9
N2-Si4-O5: 108.4
Si4-O5-C6: 128.6
O5-C6-Cl7: 112.0

CC[C@@H]1C[C@@H]2CNC[C@@H]2CC[C@H]1CCO:

bond: length (Å)
C1-C2: 1.524
C2-C3: 1.537
C3-C4: 1.537
C4-C5: 1.521
C5-C6: 1.542
C6-N7: 1.461
N7-C8: 1.462
C8-C9: 1.543
C9-C10: 1.521
C10-C11: 1.528
C11-C12: 1.531
C12-C13: 1.535
C13-C14: 1.520
C14-O15: 1.422
C12-C3: 1.541
C9-C5: 1.553
C1-H16: 1.090
C1-H17: 1.089
C1-H18: 1.090
C2-H19: 1.090
C2-H20: 1.093
C3-H21: 1.098
C4-H22: 1.094
C4-H23: 1.095
C5-H24: 1.094
C6-H25: 1.089
C6-H26: 1.094
N7-H27: 1.014
C8-H28: 1.089
C8-H29: 1.094
C9-H30: 1.093
C10-H31: 1.094
C10-H32: 1.094
C11-H33: 1.090
C11-H34: 1.097
C12-H35: 1.095
C13-H36: 1.096
C13-H37: 1.092
C14-H38: 1.094
C14-H39: 1.087
O15-H40: 0.959

angle: value (degrees)
C1-C2-C3: 114.3
C2-C3-C4: 109.3
C2-C3-C12: 113.1
C4-C3-C12: 112.8
C3-C4-C5: 115.4
C4-C5-C6: 111.9
C4-C5-C9: 116.6
C6-C5-C9: 103.7
C5-C6-N7: 107.5
C6-N7-C8: 102.8
N7-C8-C9: 107.7
C8-C9-C10: 111.9
C8-C9-C5: 103.7
C10-C9-C5: 116.4